Bond strengths of Nc1ccoc1, calculated (gas phase, 298.15 K, from a machine-learned potential, ±0.018 eV)

bond: radicals formed | bond dissociation enthalpy (eV)
N-H: [NH]c1ccoc1 + hydrogen atom ([H]) | 3.778
C-N: amino radical ([NH2]) + [c]1ccoc1 | 4.628
C-H: Nc1[c]occ1 + hydrogen atom ([H]) | 5.136
C-H: Nc1c[c]oc1 + hydrogen atom ([H]) | 5.174
C-H: Nc1[c]coc1 + hydrogen atom ([H]) | 5.206